Conformers of c1cc2ncc(SC[N@]3[C@H]4CCOC[C@H]43)cc2cn1, calculated (gas phase, atoms numbered as in the SMILES, hydrogens last, from a machine-learned potential, ±0.1 kcal/mol)

| conformer | shape | ΔE (kcal/mol) |
| --- | --- | --- |
| 1 | C5-C6-S7-C8 165°; C6-S7-C8-N9 72°; S7-C8-N9-C10 145° | 0.00 |
| 2 | C5-C6-S7-C8 163°; C6-S7-C8-N9 72°; S7-C8-N9-C10 143° | 0.05 |
| 3 | C5-C6-S7-C8 -69°; C6-S7-C8-N9 70°; S7-C8-N9-C10 153° | 0.78 |
| 4 | C5-C6-S7-C8 -31°; C6-S7-C8-N9 78°; S7-C8-N9-C10 149° | 0.84 |
| 5 | C5-C6-S7-C8 159°; C6-S7-C8-N9 72°; S7-C8-N9-C10 146° | 0.88 |